**Computed tautomeric equilibria (gas phase, 298.15 K, machine-learned potential, ±0.4 kcal/mol)**

tautomer A	tautomer B	ΔH (A to B) (kcal/mol)	ΔG (A to B) (kcal/mol)	B at equilibrium (%)
N=c1[nH][nH]cnc1=O	Nc1nncnc1O	-18.7	-18.3	>99
N=c1[nH]ncnc1O	Nc1nncnc1O	-5.4	-5.7	>99
Nc1nnc[nH]c1=O	Nc1nncnc1O	4.8	5.0	<1
N=c1[nH]nc[nH]c1=O	Nc1nncnc1O	1.1	1.6	7
N=c1nnn(B(O)O)[nH]1	Nc1nnn(B(O)O)n1	-27.5	-27.3	>99